**Calculated geometry (gas phase, Å, at the energy minimum)**

18
C5H10BrNO
H -1.73 -0.95 -0.48
H -1.92 1.39 2.02
H -1.24 -1.88 0.92
C -0.58 0.16 0.95
H 1.20 -2.04 -1.25
H 1.45 0.81 0.83
H 0.48 0.80 -2.71
N 0.32 0.85 -1.72
H 0.50 1.77 -1.35
C 0.84 -0.03 0.49
O 0.59 -1.36 -1.55
C -0.91 1.25 1.66
Br 3.06 -0.09 -1.32
H 1.27 -0.93 0.93
C -1.58 -0.90 0.60
H -0.18 2.00 1.91
H -2.54 -0.69 1.08
C 0.98 -0.16 -1.02
SMILES: C=C(C)C[C@](N)(O)Br